Calculated bond strengths (gas phase, 298.15 K, from a machine-learned potential, ±0.03 eV):

**Fc1ccc2cccc(F)c2c1**

| bond | radicals formed | bond dissociation enthalpy (eV) |
| --- | --- | --- |
| C-F | Fc1ccc2ccc[c]c2c1 + [F] (fluorine atom) | 5.489 |
| C-F | [F] (fluorine atom) + Fc1cccc2cc[c]cc12 | 5.487 |
| C-H | Fc1[c]c2c(F)cccc2cc1 + [H] (hydrogen atom) | 5.073 |
| C-H | Fc1ccc2cc[c]c(F)c2c1 + [H] (hydrogen atom) | 5.011 |
| C-H | Fc1[c]cc2cccc(F)c2c1 + [H] (hydrogen atom) | 4.999 |
| C-H | Fc1ccc2[c]ccc(F)c2c1 + [H] (hydrogen atom) | 4.945 |
| C-H | Fc1c[c]c2cccc(F)c2c1 + [H] (hydrogen atom) | 4.932 |
| C-H | Fc1ccc2c[c]cc(F)c2c1 + [H] (hydrogen atom) | 4.916 |

**Fc1cccc2ccc(-c3ccccc3)cc12**

| bond | radicals formed | bond dissociation enthalpy (eV) |
| --- | --- | --- |
| C-F | [F] (fluorine atom) + [c]1cccc2ccc(-c3ccccc3)cc12 | 5.493 |
| C-C | Fc1cccc2cc[c]cc12 + [c]1ccccc1 (phenyl radical) | 5.138 |
| C-H | Fc1[c]ccc2ccc(-c3ccccc3)cc12 + [H] (hydrogen atom) | 5.005 |
| C-H | Fc1cccc2ccc(-c3ccccc3)[c]c12 + [H] (hydrogen atom) | 4.944 |
| C-H | Fc1cc[c]c2ccc(-c3ccccc3)cc12 + [H] (hydrogen atom) | 4.941 |
| C-H | Fc1cccc2[c]cc(-c3ccccc3)cc12 + [H] (hydrogen atom) | 4.911 |
| C-H | Fc1c[c]cc2ccc(-c3ccccc3)cc12 + [H] (hydrogen atom) | 4.906 |
| C-H | Fc1cccc2ccc(-c3cc[c]cc3)cc12 + [H] (hydrogen atom) | 4.900 |
| C-H | Fc1cccc2ccc(-c3[c]cccc3)cc12 + [H] (hydrogen atom) | 4.885 |
| C-H | Fc1cccc2ccc(-c3c[c]ccc3)cc12 + [H] (hydrogen atom) | 4.885 |
| C-H | Fc1cccc2c[c]c(-c3ccccc3)cc12 + [H] (hydrogen atom) | 4.881 |

**Fc1cccc2ccc(S)cc12**

| bond | radicals formed | bond dissociation enthalpy (eV) |
| --- | --- | --- |
| C-F | [F] (fluorine atom) + Sc1ccc2ccc[c]c2c1 | 5.492 |
| C-H | Fc1[c]ccc2ccc(S)cc12 + [H] (hydrogen atom) | 5.017 |
| C-H | Fc1cccc2ccc(S)[c]c12 + [H] (hydrogen atom) | 4.957 |
| C-H | Fc1cc[c]c2ccc(S)cc12 + [H] (hydrogen atom) | 4.943 |
| C-H | Fc1cccc2[c]cc(S)cc12 + [H] (hydrogen atom) | 4.918 |
| C-H | Fc1c[c]cc2ccc(S)cc12 + [H] (hydrogen atom) | 4.913 |
| C-H | Fc1cccc2c[c]c(S)cc12 + [H] (hydrogen atom) | 4.907 |
| C-S | Fc1cccc2cc[c]cc12 + [SH] (sulfanyl radical) | 3.823 |
| S-H | Fc1cccc2ccc([S])cc12 + [H] (hydrogen atom) | 3.476 |

**N#Cc1ccc2cccc(-c3ccccc3)c2c1**

| bond | radicals formed | bond dissociation enthalpy (eV) |
| --- | --- | --- |
| C-C | [C]#N + [c]1ccc2cccc(-c3ccccc3)c2c1 | 5.813 |
| C-C | N#Cc1ccc2ccc[c]c2c1 + [c]1ccccc1 (phenyl radical) | 5.106 |
| C-H | N#Cc1[c]cc2cccc(-c3ccccc3)c2c1 + [H] (hydrogen atom) | 4.971 |
| C-H | N#Cc1[c]c2c(-c3ccccc3)cccc2cc1 + [H] (hydrogen atom) | 4.931 |
| C-H | N#Cc1ccc2[c]ccc(-c3ccccc3)c2c1 + [H] (hydrogen atom) | 4.925 |
| C-H | N#Cc1c[c]c2cccc(-c3ccccc3)c2c1 + [H] (hydrogen atom) | 4.923 |
| C-H | N#Cc1ccc2cc[c]c(-c3ccccc3)c2c1 + [H] (hydrogen atom) | 4.912 |
| C-H | N#Cc1ccc2cccc(-c3[c]cccc3)c2c1 + [H] (hydrogen atom) | 4.905 |
| C-H | N#Cc1ccc2cccc(-c3cc[c]cc3)c2c1 + [H] (hydrogen atom) | 4.902 |
| C-H | N#Cc1ccc2c[c]cc(-c3ccccc3)c2c1 + [H] (hydrogen atom) | 4.895 |
| C-H | N#Cc1ccc2cccc(-c3c[c]ccc3)c2c1 + [H] (hydrogen atom) | 4.887 |

**N#Cc1ccc2cccc(C(=O)O)c2c1**

| bond | radicals formed | bond dissociation enthalpy (eV) |
| --- | --- | --- |
| C-C | [C]#N + O=C(O)c1cccc2cc[c]cc12 | 5.775 |
| C-H | N#Cc1[c]cc2cccc(C(=O)O)c2c1 + [H] (hydrogen atom) | 4.976 |
| C-H | N#Cc1[c]c2c(C(=O)O)cccc2cc1 + [H] (hydrogen atom) | 4.941 |
| C-H | N#Cc1c[c]c2cccc(C(=O)O)c2c1 + [H] (hydrogen atom) | 4.931 |
| C-H | N#Cc1ccc2c[c]cc(C(=O)O)c2c1 + [H] (hydrogen atom) | 4.921 |
| C-H | N#Cc1ccc2[c]ccc(C(=O)O)c2c1 + [H] (hydrogen atom) | 4.917 |
| C-H | N#Cc1ccc2cc[c]c(C(=O)O)c2c1 + [H] (hydrogen atom) | 4.916 |
| O-H | N#Cc1ccc2cccc(C([O])=O)c2c1 + [H] (hydrogen atom) | 4.741 |
| C-O | N#Cc1ccc2cccc([C]=O)c2c1 + [OH] (hydroxyl radical) | 4.681 |
| C-C | N#Cc1ccc2ccc[c]c2c1 + O=[C]O | 4.529 |

**N#Cc1ccc2cccc(C(F)(F)F)c2c1**

| bond | radicals formed | bond dissociation enthalpy (eV) |
| --- | --- | --- |
| C-C | [C]#N + FC(F)(F)c1cccc2cc[c]cc12 | 5.764 |
| C-F | N#Cc1ccc2cccc([C](F)F)c2c1 + [F] (fluorine atom) | 5.087 |
| C-H | N#Cc1[c]cc2cccc(C(F)(F)F)c2c1 + [H] (hydrogen atom) | 4.984 |
| C-H | N#Cc1[c]c2c(C(F)(F)F)cccc2cc1 + [H] (hydrogen atom) | 4.980 |
| C-H | N#Cc1ccc2cc[c]c(C(F)(F)F)c2c1 + [H] (hydrogen atom) | 4.955 |
| C-H | N#Cc1c[c]c2cccc(C(F)(F)F)c2c1 + [H] (hydrogen atom) | 4.939 |
| C-H | N#Cc1ccc2c[c]cc(C(F)(F)F)c2c1 + [H] (hydrogen atom) | 4.931 |
| C-H | N#Cc1ccc2[c]ccc(C(F)(F)F)c2c1 + [H] (hydrogen atom) | 4.931 |
| C-C | N#Cc1ccc2ccc[c]c2c1 + F[C](F)F | 4.727 |

**N#Cc1ccc2cccc(C(N)=O)c2c1**

| bond | radicals formed | bond dissociation enthalpy (eV) |
| --- | --- | --- |
| C-C | [C]#N + NC(=O)c1cccc2cc[c]cc12 | 5.788 |
| C-H | N#Cc1[c]cc2cccc(C(N)=O)c2c1 + [H] (hydrogen atom) | 4.972 |
| C-H | N#Cc1c[c]c2cccc(C(N)=O)c2c1 + [H] (hydrogen atom) | 4.929 |
| C-H | N#Cc1ccc2[c]ccc(C(N)=O)c2c1 + [H] (hydrogen atom) | 4.921 |
| C-H | N#Cc1[c]c2c(C(N)=O)cccc2cc1 + [H] (hydrogen atom) | 4.916 |
| C-H | N#Cc1ccc2c[c]cc(C(N)=O)c2c1 + [H] (hydrogen atom) | 4.909 |
| C-H | N#Cc1ccc2cc[c]c(C(N)=O)c2c1 + [H] (hydrogen atom) | 4.843 |
| N-H | N#Cc1ccc2cccc(C([NH])=O)c2c1 + [H] (hydrogen atom) | 4.815 |
| C-C | N#Cc1ccc2ccc[c]c2c1 + N[C]=O | 4.301 |
| C-N | N#Cc1ccc2cccc([C]=O)c2c1 + [NH2] (amino radical) | 4.226 |

**N#Cc1ccc2cccc(C=O)c2c1**

| bond | radicals formed | bond dissociation enthalpy (eV) |
| --- | --- | --- |
| C-C | [C]#N + O=Cc1cccc2cc[c]cc12 | 5.764 |
| C-H | N#Cc1[c]cc2cccc(C=O)c2c1 + [H] (hydrogen atom) | 4.973 |
| C-H | N#Cc1[c]c2c(C=O)cccc2cc1 + [H] (hydrogen atom) | 4.954 |
| C-H | N#Cc1c[c]c2cccc(C=O)c2c1 + [H] (hydrogen atom) | 4.930 |
| C-H | N#Cc1ccc2cc[c]c(C=O)c2c1 + [H] (hydrogen atom) | 4.924 |
| C-H | N#Cc1ccc2c[c]cc(C=O)c2c1 + [H] (hydrogen atom) | 4.921 |
| C-H | N#Cc1ccc2[c]ccc(C=O)c2c1 + [H] (hydrogen atom) | 4.919 |
| C-C | N#Cc1ccc2ccc[c]c2c1 + [CH]=O (formyl radical) | 4.246 |
| C-H | N#Cc1ccc2cccc([C]=O)c2c1 + [H] (hydrogen atom) | 3.930 |